# Computed reaction enthalpies from bond strengths (isolated molecules, 298.15 K, bond dissociation enthalpies in kcal/mol, ±0.5 kcal/mol)

CN(C)c1ccc(Cl)cn1 + C (methane) → CN(C)C (trimethylamine) + Clc1cccnc1 (3-chloropyridine): ΔH 14.5 kcal/mol
  broken: N-C in CN(C)c1ccc(Cl)cn1 96.8, C-H in C (methane) 104.7
  formed: N-C in CN(C)C (trimethylamine) 78.8, C-H in Clc1cccnc1 (3-chloropyridine) 108.2

CN(C)c1ccc([N+](=O)[O-])cn1 + C (methane) → Cc1cc([N+](=O)[O-])cnc1N(C)C + [H][H] (hydrogen): ΔH 13.9 kcal/mol
  broken: C-H in CN(C)c1ccc([N+](=O)[O-])cn1 111.8, C-H in C (methane) 104.7
  formed: C-C in Cc1cc([N+](=O)[O-])cnc1N(C)C 98.5, H-H in [H][H] (hydrogen) 104.1